Calculated conformers of O=[N+]([O-])COC1CCSCC1 (gas phase, atoms numbered as in the SMILES, hydrogens last, from a machine-learned potential, ±0.1 kcal/mol):

| conformer | shape | relative energy (kcal/mol) |
| --- | --- | --- |
| 1 | O1-N2-C4-O5 -177°; N2-C4-O5-C6 -80°; C4-O5-C6-C7 149°; O5 on C6 equatorial | 0.00 |
| 2 | O1-N2-C4-O5 -178°; N2-C4-O5-C6 -79°; C4-O5-C6-C7 -88°; O5 on C6 axial | 0.04 |
| 3 | O1-N2-C4-O5 172°; N2-C4-O5-C6 -94°; C4-O5-C6-C7 -72°; O5 on C6 equatorial | 2.54 |